One bond to hydrogen stretched or pressed, calculated positions (Å) and forces (eV/Å, ±0.009). Atoms in the order of the SMILES, hydrogens last

molecule,bond,relaxed length (Å),length (Å),"force on H, away from its neighbour (eV/Å)",energy above the relaxed shape (eV)
COP(=O)(OC)[C@H]1C[C@H](C(C)C)CO1,C13–H32,1.088,1.197,-2.637,0.160
COc1ccc(-c2ccncc2)cc1,C1–H15,1.091,1.418,-4.339,0.968
Nc1ccc([C@H](Cl)CB(O)O)cc1,C4–H17,1.082,1.299,-4.139,0.548
O=C(CBr)[C@H](O)CCO,C3–H10,1.083,1.300,-4.154,0.551

COP(=O)(OC)[C@H]1C[C@H](C(C)C)CO1

atom,x (Å),y (Å),z (Å),Fx (eV/Å),Fy (eV/Å),Fz (eV/Å)
C1,-3.212,-1.373,1.687,-0.005,-0.022,0.011
O2,-2.147,-0.780,2.446,-0.004,0.004,0.007
P3,-0.692,-0.712,1.827,0.011,-0.048,0.010
O4,-0.339,-1.866,0.998,0.000,0.011,0.001
O5,0.200,-0.461,3.104,-0.002,0.027,-0.007
C6,0.454,-1.559,3.990,-0.013,-0.011,-0.002
C7,-0.578,0.897,1.004,0.011,-0.019,0.006
C8,0.723,1.082,0.232,0.017,0.024,-0.002
C9,0.385,0.498,-1.140,-0.042,-0.080,-0.042
C10,1.274,0.988,-2.276,0.008,0.027,-0.025
C11,0.807,0.424,-3.614,0.002,-0.009,-0.005
C12,2.733,0.622,-2.029,-0.020,-0.011,0.015
C13,-1.077,0.905,-1.282,-1.319,-1.535,-1.203
O14,-1.636,0.923,0.037,-0.008,0.002,-0.129
H15,-2.853,-2.262,1.173,-0.003,0.008,0.008
H16,-3.988,-1.636,2.398,0.016,0.003,-0.011
H17,-3.587,-0.652,0.967,-0.008,0.010,-0.016
H18,1.223,-1.230,4.679,0.005,-0.001,-0.001
H19,-0.453,-1.808,4.536,0.003,-0.003,0.000
H20,0.799,-2.424,3.426,0.003,0.008,0.003
H21,-0.751,1.682,1.741,-0.008,0.006,-0.001
H22,1.567,0.589,0.712,-0.019,-0.001,-0.004
H23,0.950,2.147,0.141,0.002,-0.008,0.006
H24,0.440,-0.591,-1.074,0.011,0.000,0.002
H25,1.192,2.081,-2.313,-0.001,-0.011,0.001
H26,-0.218,0.716,-3.843,0.001,0.003,0.003
H27,0.851,-0.666,-3.600,-0.004,0.003,0.000
H28,1.444,0.774,-4.426,0.004,0.003,0.005
H29,3.110,1.069,-1.110,0.008,0.001,0.000
H30,2.843,-0.461,-1.947,0.001,0.007,-0.002
H31,3.362,0.963,-2.851,-0.001,0.001,-0.005
H32,-1.723,0.143,-1.942,1.424,1.693,1.436
H33,-1.159,1.908,-1.714,-0.068,-0.082,-0.058

COc1ccc(-c2ccncc2)cc1

atom,x (Å),y (Å),z (Å),Fx (eV/Å),Fy (eV/Å),Fz (eV/Å)
C1,-1.447,-1.854,3.968,-0.814,3.242,0.522
O2,-1.807,-2.076,2.617,0.062,0.213,0.623
C3,-1.165,-1.334,1.680,0.091,0.089,-0.127
C4,-0.195,-0.376,1.960,0.015,-0.009,0.008
C5,0.397,0.327,0.912,-0.001,-0.001,0.000
C6,0.046,0.092,-0.413,-0.032,-0.033,0.006
C7,0.683,0.836,-1.516,0.020,0.021,-0.020
C8,1.044,2.178,-1.384,-0.009,-0.036,-0.031
C9,1.637,2.832,-2.456,0.008,0.034,0.041
N10,1.894,2.259,-3.633,-0.011,-0.027,-0.016
C11,1.547,0.974,-3.755,0.028,0.027,-0.031
C12,0.953,0.232,-2.745,-0.028,-0.030,0.024
C13,-0.932,-0.877,-0.672,0.010,0.022,-0.011
C14,-1.535,-1.578,0.355,-0.006,-0.031,0.044
H15,-1.718,-0.517,4.356,0.849,-4.103,-1.130
H16,-0.392,-2.074,4.135,-0.037,0.348,0.033
H17,-2.057,-2.531,4.555,-0.126,0.257,0.057
H18,0.114,-0.173,2.973,-0.014,-0.010,-0.006
H19,1.165,1.053,1.141,0.000,0.001,0.001
H20,0.843,2.716,-0.469,-0.004,0.015,0.016
H21,1.914,3.875,-2.365,-0.002,-0.015,-0.005
H22,1.763,0.514,-4.710,-0.001,0.003,0.012
H23,0.722,-0.812,-2.909,0.003,0.016,0.000
H24,-1.242,-1.064,-1.692,-0.003,-0.005,-0.005
H25,-2.298,-2.317,0.158,0.002,0.010,-0.007

Nc1ccc([C@H](Cl)CB(O)O)cc1

atom,x (Å),y (Å),z (Å),Fx (eV/Å),Fy (eV/Å),Fz (eV/Å)
N1,2.457,-0.052,-3.117,0.000,-0.004,0.028
C2,1.668,-0.260,-1.989,-0.038,0.007,-0.001
C3,2.230,-0.258,-0.713,0.129,0.002,0.204
C4,1.442,-0.529,0.401,1.531,-0.008,3.306
C5,0.080,-0.795,0.276,0.101,-0.015,0.277
C6,-0.761,-1.040,1.494,-0.037,-0.018,0.026
Cl7,-1.324,-2.767,1.494,0.004,0.008,-0.003
C8,-1.967,-0.125,1.629,-0.013,0.009,-0.019
B9,-1.659,1.428,1.716,-0.009,-0.013,0.011
O10,-0.568,2.048,1.185,0.009,0.001,-0.016
O11,-2.577,2.200,2.360,-0.002,0.013,0.010
C12,-0.474,-0.800,-1.006,0.017,0.006,-0.040
C13,0.302,-0.540,-2.121,0.011,-0.008,-0.029
H14,3.304,0.464,-2.950,-0.003,0.000,-0.001
H15,1.961,0.292,-3.921,-0.001,-0.001,-0.004
H16,3.285,-0.055,-0.591,0.006,0.005,-0.012
H17,1.987,-0.530,1.580,-1.740,0.009,-3.755
H18,-0.132,-0.969,2.379,0.013,0.002,-0.022
H19,-2.544,-0.416,2.507,0.001,-0.001,0.001
H20,-2.632,-0.287,0.775,-0.005,0.005,-0.004
H21,0.017,1.449,0.712,0.009,0.005,0.012
H22,-2.335,3.129,2.333,-0.001,-0.010,-0.003
H23,-1.525,-1.026,-1.134,0.023,0.004,0.023
H24,-0.143,-0.560,-3.107,-0.004,0.003,0.011

O=C(CBr)[C@H](O)CCO

atom,x (Å),y (Å),z (Å),Fx (eV/Å),Fy (eV/Å),Fz (eV/Å)
O1,-0.653,2.032,0.671,0.000,-0.006,0.074
C2,0.125,1.104,0.648,0.056,-0.219,-0.080
C3,0.617,0.472,1.923,0.384,-3.698,-0.171
Br4,2.417,1.124,2.276,-0.062,-0.036,-0.016
C5,0.680,0.615,-0.683,0.022,0.005,0.016
O6,0.118,1.370,-1.723,-0.011,0.008,-0.022
C7,0.440,-0.871,-0.944,-0.001,-0.008,-0.027
C8,-1.021,-1.248,-0.886,-0.016,0.023,-0.001
O9,-1.438,-1.121,0.473,-0.014,-0.011,-0.013
H10,0.695,-0.823,1.846,-0.352,4.132,0.270
H11,-0.005,0.785,2.754,0.010,-0.168,0.003
H12,1.762,0.783,-0.642,0.005,-0.003,0.002
H13,-0.409,2.060,-1.296,-0.003,-0.001,0.000
H14,0.829,-1.085,-1.939,-0.005,0.002,0.003
H15,1.006,-1.477,-0.234,0.006,0.009,-0.019
H16,-1.159,-2.274,-1.229,0.000,-0.023,-0.012
H17,-1.595,-0.580,-1.530,0.002,-0.006,0.000
H18,-2.395,-1.085,0.501,-0.019,-0.002,-0.009